# Computed proton affinities (gas phase, 298.15 K, ±2 kJ/mol)

## CC(=O)CB[Si](C)(C)C

| ion formed | atom | proton affinity (kJ/mol) |
| --- | --- | --- |
| CC(=[OH+])CB[Si](C)(C)C | O | 856.0 |

## CC(=O)OCNC(=O)C(N)C(=O)O

| ion formed | atom | proton affinity (kJ/mol) |
| --- | --- | --- |
| CC(=O)OCNC(=O)C([NH3+])C(=O)O | N | 908.2 |
| CC(=O)OCNC(=[OH+])C(N)C(=O)O | O | 893.5 |

## O=Cc1ccc(C2CC2)[nH]1

| ion formed | atom | proton affinity (kJ/mol) |
| --- | --- | --- |
| [OH+]=Cc1ccc(C2CC2)[nH]1 | O | 912.6 |

## COC(=O)CC#CCCO

| ion formed | atom | proton affinity (kJ/mol) |
| --- | --- | --- |
| COC(=[OH+])CC#CCCO | O | 886.1 |
| C[OH+]C(=O)CC#CCCO | O | 813.7 |

## COc1ccc(C(O)S)cc1

| ion formed | atom | proton affinity (kJ/mol) |
| --- | --- | --- |
| C[OH+]c1ccc(C(O)S)cc1 | O | 787.2 |

## CCC1CN(C(C)C)CCO1

| ion formed | atom | proton affinity (kJ/mol) |
| --- | --- | --- |
| CCC1C[NH+](C(C)C)CCO1 | N | 971.8 |
| CCC1CN(C(C)C)CC[OH+]1 | O | 845.5 |

## COCC(Cl)c1ccc(N)cc1

| ion formed | atom | proton affinity (kJ/mol) |
| --- | --- | --- |
| COCC(Cl)c1ccc([NH3+])cc1 | N | 883.7 |
| C[OH+]CC(Cl)c1ccc(N)cc1 | O | 843.9 |

## CC(=O)ON1CCN(C(C)(C)C)CC1

| ion formed | atom | proton affinity (kJ/mol) |
| --- | --- | --- |
| CC(=O)ON1CC[NH+](C(C)(C)C)CC1 | N | 974.9 |
| CC(=O)O[NH+]1CCN(C(C)(C)C)CC1 | N | 950.4 |
| CC(=[OH+])ON1CCN(C(C)(C)C)CC1 | O | 878.4 |

## CC(C)(OC(=O)c1nnns1)C(Sc1ccccc1)C(N)=O

| ion formed | atom | proton affinity (kJ/mol) |
| --- | --- | --- |
| CC(C)(OC(=O)c1nnns1)C(Sc1ccccc1)C(N)=[OH+] | O | 921.9 |
| CC(C)(OC(=O)c1[nH+]nns1)C(Sc1ccccc1)C(N)=O | N | 911.6 |
| CC(C)(OC(=O)c1n[nH+]ns1)C(Sc1ccccc1)C(N)=O | N | 871.4 |
| CC(C)(OC(=O)c1nnns1)C([SH+]c1ccccc1)C(N)=O | S | 849.4 |
| CC(C)(OC(=O)c1nn[nH+]s1)C(Sc1ccccc1)C(N)=O | N | 840.6 |

## CSC1CCC(=O)C(C=O)C1

| ion formed | atom | proton affinity (kJ/mol) |
| --- | --- | --- |
| CSC1CCC(=[OH+])C(C=O)C1 | O | 867.7 |
| C[SH+]C1CCC(=O)C(C=O)C1 | S | 837.8 |